Computed reaction thermochemistry (gas phase, 298.15 K, machine-learned potential, ±0.6 kcal/mol):

| reaction | type | heat of reaction (kcal/mol) |
| --- | --- | --- |
| COCOCOC(C)=O + methane, C ⇌ ethane, CC + COCOCOC=O | exchange of groups with methane | 10.0 |
| COCOCOC(C)=O + chlorine, ClCl ⇌ COCOC(Cl)OC(C)=O + hydrogen chloride, Cl | chlorination of a saturated carbon | -30.7 |
| COCOCOC(F)(F)F + chlorine, ClCl ⇌ COC(Cl)OCOC(F)(F)F + hydrogen chloride, Cl | chlorination of a saturated carbon | -31.9 |
| COCOCOC(F)(F)F + chlorine, ClCl ⇌ COCOC(Cl)OC(F)(F)F + hydrogen chloride, Cl | chlorination of a saturated carbon | -28.7 |
| COCOCS(C)(=O)=O + chlorine, ClCl ⇌ CS(=O)(=O)COCOCCl + hydrogen chloride, Cl | chlorination of a saturated carbon | -30.7 |
| COCOCS(C)(=O)=O + chlorine, ClCl ⇌ COC(Cl)OCS(C)(=O)=O + hydrogen chloride, Cl | chlorination of a saturated carbon | -31.9 |
| COCOCS(C)=O + chlorine, ClCl ⇌ COCOC(Cl)S(C)=O + hydrogen chloride, Cl | chlorination of a saturated carbon | -30.0 |
| COCOCS(C)=O + chlorine, ClCl ⇌ COCOCS(=O)CCl + hydrogen chloride, Cl | chlorination of a saturated carbon | -24.7 |